Conformers of C=Cc1cccc2ccc(C(=O)O)cc12, calculated (isolated molecules, atoms numbered as in the SMILES, hydrogens last, from a machine-learned potential, ±0.4 kJ/mol)

conformer: shape | ΔE (kJ/mol)
1: C1-C2-C3-C4 -38°; C9-C10-C11-O12 0°; C10-C11-O13-H24 -180° | 0.0
2: C1-C2-C3-C4 37°; C9-C10-C11-O12 179°; C10-C11-O13-H24 -179° | 0.7
3: C1-C2-C3-C4 41°; C9-C10-C11-O12 22°; C10-C11-O13-H24 8° | 24.7
4: C1-C2-C3-C4 37°; C9-C10-C11-O12 -159°; C10-C11-O13-H24 7° | 26.2